Calculated proton affinities of COC(N)C(=O)OCS(C)(=O)=O (gas phase, 298.15 K, machine-learned potential, ±0.02 eV):

ion formed                    atom  proton affinity (eV)
COC([NH3+])C(=O)OCS(C)(=O)=O  N     9.453
COC(N)C(=[OH+])OCS(C)(=O)=O   O     8.717